# Conformers of C[Si](C)(C)[C@@]1(F)CCCCO1, calculated (isolated molecules, atoms numbered as in the SMILES, hydrogens last, ±0.1 kcal/mol)

conformer  shape                                                     relative energy (kcal/mol)
1          C1-Si2-C5-F6 -60°; Si2 on C5 equatorial; F6 on C5 axial   0.00
2          C1-Si2-C5-F6 -56°                                         3.85
3          C1-Si2-C5-F6 175°                                         4.67
4          C1-Si2-C5-F6 -167°; Si2 on C5 axial; F6 on C5 equatorial  5.80